Conformers (calculated, gas phase, atoms numbered as in the SMILES, hydrogens last, ±0.004 eV)

**COC(=O)/C=C\[C@H](O)OC(C)=O**

conformer	shape	energy above the lowest (eV)
1	C1-O2-C3-O4 0°; O2-C3-C5-C6 177°; C5-C6-C7-O8 -161°; C6-C7-O8-H19 172°; C6-C7-O9-C10 -172°; hydrogen bond O8-H···O12 2.18 Å	0.000
2	C1-O2-C3-O4 0°; O2-C3-C5-C6 177°; C5-C6-C7-O8 -161°; C6-C7-O8-H19 171°; C6-C7-O9-C10 -173°; hydrogen bond O8-H···O12 2.19 Å	0.000
3	C1-O2-C3-O4 0°; O2-C3-C5-C6 172°; C5-C6-C7-O8 45°; C6-C7-O8-H19 -54°; C6-C7-O9-C10 -72°; hydrogen bond O8-H···O4 1.76 Å	0.061
4	C1-O2-C3-O4 0°; O2-C3-C5-C6 -2°; C5-C6-C7-O8 -159°; C6-C7-O8-H19 171°; C6-C7-O9-C10 -173°; hydrogen bond O8-H···O12 2.21 Å	0.067

**CO[C@H](O)/C=C/C(=O)B(O)O**

conformer	shape	energy above the lowest (eV)
1	C1-O2-C3-O4 -67°; O2-C3-O4-H16 -67°; O2-C3-C5-C6 -1°; C5-C6-C7-O8 -180°; C6-C7-B9-O10 0°; hydrogen bond O11-H···O8 2.14 Å	0.000
2	C1-O2-C3-O4 -67°; O2-C3-O4-H16 -64°; O2-C3-C5-C6 -128°; C5-C6-C7-O8 -177°; C6-C7-B9-O10 1°; hydrogen bond O11-H···O8 2.15 Å	0.030
3	C1-O2-C3-O4 -67°; O2-C3-O4-H16 -68°; O2-C3-C5-C6 -2°; C5-C6-C7-O8 1°; C6-C7-B9-O10 1°; hydrogen bond O11-H···O8 2.23 Å	0.180
4	C1-O2-C3-O4 -164°; O2-C3-O4-H16 -53°; O2-C3-C5-C6 -121°; C5-C6-C7-O8 -9°; C6-C7-B9-O10 -2°; hydrogen bond O11-H···O8 2.23 Å	0.333
5	C1-O2-C3-O4 -67°; O2-C3-O4-H16 -66°; O2-C3-C5-C6 -3°; C5-C6-C7-O8 177°; C6-C7-B9-O10 -120°	0.358